Geometry, calculated (gas phase, Å, at the energy minimum):

**Cl[C@@H](CCC1CC1)c1ccccc1, C12H15Cl**

Rotational constants (GHz): 1.482, 0.355, 0.334

28
Cl[C@@H](CCC1CC1)c1ccccc1
C 0.9515 2.1455 -0.2705
H -0.8845 2.5182 -1.4160
C -1.3589 2.8481 0.7128
C -0.7297 4.0810 0.1245
C 1.2162 -3.7522 -0.0913
C 0.0043 -4.3474 -0.4333
H 2.0268 0.2763 -0.4049
C -0.4223 2.7334 -0.4599
H -1.3607 4.7518 -0.4377
C -1.1551 -3.5840 -0.4565
H 1.3124 2.3937 0.7300
H -2.1012 -4.0386 -0.7143
H 1.6436 2.6067 -0.9785
H -0.0332 -5.4006 -0.6727
H 0.6375 0.3861 -1.4724
H -2.0078 -1.6371 -0.1468
H 2.1205 -4.3438 -0.0658
Cl 0.7482 0.0987 2.1921
C 0.1058 -1.6286 0.2017
H 0.0532 4.5608 0.6935
H -0.8714 0.2342 0.5190
H 2.2070 -1.9477 0.5077
H -0.9924 2.5092 1.6711
C 1.2672 -2.4016 0.2232
H -2.4141 2.6933 0.5450
C 0.1416 -0.1592 0.5069
C -1.1023 -2.2300 -0.1374
C 0.9978 0.6340 -0.4694

**Cl[C@@H](CC[C@@H]1CO1)c1ccccc1, C11H13ClO**

Rotational constants (GHz): 1.368, 0.372, 0.339

26
Cl[C@@H](CC[C@@H]1CO1)c1ccccc1
C -2.4463 0.4723 -2.7170
H 3.8094 0.0614 2.6279
C 1.4909 1.2586 1.6203
H -0.7978 1.7033 -2.1116
C -0.6979 -0.2447 -1.2141
H -2.9379 -2.7373 -1.7508
H -0.8544 -2.2616 -0.5094
C -1.2773 0.7380 -2.0173
H 0.7611 -0.0789 3.2100
H 1.3480 2.1626 2.2162
H -2.8839 1.2378 -3.3423
Cl 1.8857 0.5435 -1.5021
H -0.5821 0.8379 1.2026
O 2.1536 -1.1169 2.0125
C 2.9100 -0.4120 3.0011
C -1.3051 -1.4941 -1.1253
H 0.8956 -0.8858 0.0494
C 0.3236 1.1058 0.6503
C -2.4784 -1.7618 -1.8251
C -3.0509 -0.7790 -2.6217
C 1.6133 0.0949 2.5592
H 2.9958 -0.9181 3.9535
H 0.1205 2.0534 0.1494
H -3.9580 -0.9856 -3.1716
H 2.4229 1.3744 1.0657
C 0.5395 0.0319 -0.4101

**Cl[C@@H](CCCc1ccccc1)c1ccccc1, C16H17Cl**

Rotational constants (GHz): 0.598, 0.279, 0.216

34
Cl[C@@H](CCCc1ccccc1)c1ccccc1
H 0.8104 -2.6025 0.9462
C 0.7531 2.6782 1.9233
C 0.8192 0.2134 1.3565
H 0.9872 -1.4400 -3.5501
C -0.2707 -2.6034 0.7952
H -2.6920 -2.5526 -0.4495
H 0.4821 2.4233 2.9391
C 1.3776 1.9962 -0.2964
H -0.6136 -3.6120 1.0355
H -1.1154 0.4783 2.2228
C -0.5683 -2.3009 -0.6507
H -1.1041 0.1123 0.5054
H 1.7789 3.5780 -1.6891
C 1.2348 4.3386 0.2427
H -1.3522 -1.4358 -4.3594
C 0.4545 -1.9890 -1.5447
C -1.8825 -2.3043 -1.1245
H 0.6705 4.7911 2.2646
H 1.3055 -0.3994 0.6019
H -3.1885 -2.0057 -2.7969
C 1.4890 3.3299 -0.6778
H -2.0114 -1.7712 1.7597
H 1.5731 1.2092 -1.0141
C 0.1782 -1.6786 -2.8735
H -0.5909 -1.8560 2.7817
C -0.6528 -0.1563 1.4646
H 1.3263 5.3749 -0.0492
C 1.0089 1.6615 1.0039
H 1.4812 -1.9976 -1.1994
C -2.1649 -1.9957 -2.4493
C -1.1339 -1.6772 -3.3290
C 0.8670 4.0092 1.5446
C -0.9298 -1.6228 1.7720
Cl 1.6736 -0.1931 2.8937

**Cl[C@@H](CCc1ccccc1)Oc1ccccc1, C15H15ClO**

Rotational constants (GHz): 0.543, 0.316, 0.242

32
Cl[C@@H](CCc1ccccc1)Oc1ccccc1
H -1.0333 0.7548 -4.6909
H 1.6575 1.9414 -0.7110
H 2.7426 1.6703 -2.8948
C 0.9340 1.1896 -3.9399
C -0.3274 1.6112 0.9046
H -2.4104 -0.5190 2.6350
C -0.3055 1.4633 -1.4668
C -1.0630 1.1427 -2.5905
C -0.0011 -1.7381 2.8015
Cl 0.2523 3.2917 1.2398
H -0.3397 -1.4272 3.7823
C 1.6760 1.5155 -2.8139
C 0.8668 -2.5489 0.2934
H -2.0979 1.8734 2.0470
C -1.7707 -0.2539 1.7924
H 2.3411 -3.7064 1.3419
H -0.6998 -1.3013 -0.4785
H -2.1286 1.0033 -2.4766
H 1.4178 1.0842 -4.8999
H 1.5576 -2.9891 3.5783
H 0.5732 1.0011 0.8661
C 1.5081 -3.0238 1.4318
O -1.0186 1.5552 -0.2958
C 1.0665 1.6587 -1.5683
C -0.2065 -1.6714 0.4119
H -2.3862 -0.2789 0.8942
C -1.2611 1.1760 2.0092
C -0.4419 1.0065 -3.8221
H -0.7198 1.2491 2.9525
H 1.2005 -2.8587 -0.6869
C 1.0688 -2.6185 2.6880
C -0.6515 -1.2530 1.6662

**Cl[C@@H](CCc1ccco1)c1ccccc1, C13H13ClO**

Rotational constants (GHz): 0.759, 0.385, 0.300

28
Cl[C@@H](CCc1ccco1)c1ccccc1
O -2.1937 1.8003 1.3987
H 3.6126 -1.4913 -2.5908
H 0.1692 -1.2405 2.4049
C -0.9186 1.6745 0.9280
C -2.8556 2.6252 0.5405
H -3.8826 2.8265 0.7812
C -0.7896 -1.2956 0.4878
C 0.4574 -0.7400 -1.6093
C 1.5986 -0.7753 -2.4056
C 2.7085 -2.1135 -0.7429
H 0.1290 2.4766 -0.7924
C -0.5430 -0.6392 1.8388
C -0.7717 2.4004 -0.2089
H -1.4799 -0.6315 2.3946
H -1.5690 -0.7584 -0.0485
C 1.5701 -2.0763 0.0502
H 1.6020 -0.2723 -3.3624
H 0.1434 1.2007 2.7000
H 0.9575 0.7852 1.1979
C -2.0378 3.0245 -0.4612
H -0.4218 -0.2052 -1.9442
C -0.0098 0.7894 1.7005
Cl -1.4713 -2.9410 0.7750
C 2.7266 -1.4598 -1.9726
H 1.5529 -2.6012 0.9964
H 3.5806 -2.6557 -0.4055
H -2.2992 3.6787 -1.2734
C 0.4353 -1.3853 -0.3765

**Cl[C@@H](CCc1ccco1)c1cccs1, C11H11ClOS**

Rotational constants (GHz): 1.052, 0.302, 0.274

25
Cl[C@@H](CCc1ccco1)c1cccs1
C -0.9124 1.8926 1.8167
H -1.8006 -0.1851 -3.8206
C 0.8733 -1.9467 -0.7021
H 0.6532 0.7112 -4.6147
C 0.5645 -1.1838 -1.9377
C 0.5919 0.1274 0.7552
C -1.5106 2.2259 3.0623
Cl 2.3803 0.2661 1.0107
H -1.0430 2.4579 0.9058
S -0.1367 0.1096 3.4723
H 0.4907 -1.9081 1.4238
H 0.5272 -2.9762 -0.8065
C -0.8192 -0.3338 -3.4109
C -0.1399 0.7659 1.8814
H -0.8643 -1.3700 0.4367
C 0.4149 0.0880 -3.7717
H 2.3867 -0.3413 -2.7561
H 1.9550 -1.9726 -0.5825
H -1.4727 1.3551 5.0823
O -0.7523 -1.1093 -2.2934
C 0.2223 -1.3313 0.5373
H -2.1533 3.0777 3.2190
H 0.3999 0.7019 -0.1496
C -1.1741 1.3436 4.0479
C 1.3193 -0.4650 -2.8058